Bonds broken and formed (calculated, isolated molecules, 298.15 K, bond dissociation enthalpies in kcal/mol, from a machine-learned potential, ±0.5 kcal/mol)

NCc1coc(Cl)n1 + hydrogen peroxide (OO) -> Oc1coc(Cl)n1 + NCO: ΔH -56.1 kcal/mol
  broken: C-C in NCc1coc(Cl)n1 104.4, O-O in hydrogen peroxide (OO) 50.1
  formed: C-O in Oc1coc(Cl)n1 118.2, C-O in NCO 92.4

NCc1coc(N)n1 + chlorine (ClCl) -> Nc1nc(Cl)co1 + NCCl: ΔH -20.8 kcal/mol
  broken: C-C in NCc1coc(N)n1 103.8, Cl-Cl in chlorine (ClCl) 57.8
  formed: C-Cl in Nc1nc(Cl)co1 100.5, C-Cl in NCCl 81.9

NCc1coc(O)n1 + methane (C) -> ethylamine (CCN) + Oc1ncco1: ΔH 7.0 kcal/mol
  broken: C-C in NCc1coc(O)n1 104.1, C-H in methane (C) 104.7
  formed: C-C in ethylamine (CCN) 82.5, C-H in Oc1ncco1 119.3